Calculated deprotonation enthalpies (isolated molecules, 298.15 K, ±0.5 kcal/mol):

OCC1CCCC1Cl

ion formed: atom, deprotonation enthalpy (kcal/mol)
[O-]CC1CCCC1Cl: O, 367.4

[N-]=[N+]=CC(=O)CB(O)O

[N-]=[N+]=CC(=O)[CH-]B(O)O: C, 342.3
[N-]=[N+]=CC(=O)CB([O-])O: O, 344.2

CC(C)(CN)CC(N)=O

CC(C)(CN)CC([NH-])=O: N, 356.6
CC(C)([CH-]C(N)=O)CN: C, 370.8

C=CC(=O)CC#CC

C=CC(=O)[CH-]C#CC: C, 349.1